Heats of reaction, calculated (gas phase, 298.15 K, machine-learned potential, ±0.03 eV):

| reaction | type | ΔH (eV) |
| --- | --- | --- |
| COCNC(=O)NCC(=O)O = CNC(=O)NCOC + carbon dioxide, O=C=O | loss of carbon dioxide | -0.227 |
| COCNC(=O)NCC(=O)O + water, O = COCN + O=C(O)CNC(=O)O | hydrolysis of the C(=O)-N bond | 0.158 |
| COCNC(=O)NCC(=O)O + methane, C = acetic acid, CC(=O)O + CNC(=O)NCOC | exchange of groups with methane | 0.168 |
| COCNC(=O)NCC(=O)O + chlorine, ClCl = COCNC(=O)NC(Cl)C(=O)O + hydrogen chloride, Cl | chlorination of a saturated carbon | -1.156 |
| COCNC(=O)NCC(C)=O + water, O = COCNC(=O)NCC(C)(O)O | hydration of the carbonyl group | -0.408 |
| COCNC(=O)NCC(C)=O + hydroxylamine, NO = COCNC(=O)NCC(C)=NO + water, O | oxime formation | -0.464 |
| COCNC(=O)NCC(C)=O + water, O = CC(=O)CNC(=O)O + COCN | hydrolysis of the C(=O)-N bond | 0.084 |
| COCNC(=O)NCC(C)=O + hydrogen, [H][H] = COCNC(=O)NCC(C)O | hydrogenation of the C=O bond | -0.705 |
| COCNC(=O)NCCO + water, O = COCNC(=O)O + ethanolamine, NCCO | hydrolysis of the C(=O)-N bond | 0.115 |
| COCNC(=O)NCCO + methane, C = ethanol, CCO + CNC(=O)NCOC | exchange of groups with methane | 0.213 |
| COCNC(=O)NCCO + chlorine, ClCl = COC(Cl)NC(=O)NCCO + hydrogen chloride, Cl | chlorination of a saturated carbon | -1.422 |
| COCNC(=O)NCCO + chlorine, ClCl = COCNC(=O)NC(Cl)CO + hydrogen chloride, Cl | chlorination of a saturated carbon | -1.357 |
| COCNC(=O)NCCl + water, O = COCN + O=C(O)NCCl | hydrolysis of the C(=O)-N bond | 0.132 |
| COCNC(=O)NCCl + chlorine, ClCl = COCNC(=O)NC(Cl)Cl + hydrogen chloride, Cl | chlorination of a saturated carbon | -1.145 |
| COCNC(=O)NCCl + chlorine, ClCl = O=C(NCCl)NCOCCl + hydrogen chloride, Cl | chlorination of a saturated carbon | -1.350 |
| COCNC(=O)NCCl + water, O = COCNC(=O)O + NCCl | hydrolysis of the C(=O)-N bond | 0.005 |